## Tautomeric equilibria, calculated (isolated molecules, 298.15 K, machine-learned potential, ±1.5 kJ/mol)

| tautomer A | tautomer B | ΔH (A to B) (kJ/mol) | ΔG (A to B) (kJ/mol) |
| --- | --- | --- | --- |
| N=C1C=CC(=S)CN1 | Nc1ccc(S)cn1 | -104.9 | -106.3 |
| NC1=NCC(=S)C=C1 | Nc1ccc(S)cn1 | -94.2 | -94.7 |